**Bonds broken and formed (computed, isolated molecules, 298.15 K, bond dissociation enthalpies in kJ/mol, ±2 kJ/mol)**

CCCC#CCCC + OO → CCCC#CCO + CCO
Broken: C-C in CCCC#CCCC 325.2, O-O in OO 209.5
Formed: C-O in CCCC#CCO 337.1, C-O in CCO 392.7
ΔH = 534.7 - 729.8 = -195.1 kJ/mol